Effects of one substituent, computed (gas phase, 298.15 K, from a machine-learned potential, ±0.02 eV)

**Bond dissociation enthalpy**

| substituent | molecule | product | bond dissociation enthalpy (eV) |
| --- | --- | --- | --- |
| formyl | O=CCC(O)CO | [O]C(CO)CC=O + [H] | 4.737 |
| acetyl | CC(=O)CC(O)CO | CC(=O)CC([O])CO + [H] | 4.704 |
| bromo | OCC(O)CBr | [O]C(CO)CBr + [H] | 4.720 |
| cyclopropyl | OCC(O)CC1CC1 | [O]C(CO)CC1CC1 + [H] | 4.617 |
| methylthio | CSCC(O)CO | CSCC([O])CO + [H] | 4.705 |
| methoxycarbonyl | COC(=O)CC(O)CO | COC(=O)CC([O])CO + [H] | 4.777 |
| carbamoyl | NC(=O)CC(O)CO | NC(=O)CC([O])CO + [H] | 4.661 |
| hydroxymethyl | OCCC(O)CO | [O]C(CO)CCO + [H] | 4.642 |
| mercapto | OCC(O)CS | [O]C(CO)CS + [H] | 4.693 |
| amino | NCC(O)CO | NCC([O])CO + [H] | 4.695 |
| methylperoxy | COOCC(O)CO | COOCC([O])CO + [H] | 4.689 |
| vinyl | C=CCC(O)CO | C=CCC([O])CO + [H] | 4.690 |
| methoxy | COCC(O)CO | COCC([O])CO + [H] | 4.673 |
| phenyl | OCC(O)Cc1ccccc1 | [O]C(CO)Cc1ccccc1 + [H] | 4.656 |
| fluoro | OCC(O)CF | [O]C(CO)CF + [H] | 4.701 |
| cyano | N#CCC(O)CO | N#CCC([O])CO + [H] | 4.693 |
| isopropyl | CC(C)CC(O)CO | CC(C)CC([O])CO + [H] | 4.601 |
| methyl | CCC(O)CO | CCC([O])CO + [H] | 4.595 |
| aminomethyl | NCCC(O)CO | NCCC([O])CO + [H] | 4.690 |
| diazomethyl | [N-]=[N+]=CCC(O)CO | [N-]=[N+]=CCC([O])CO + [H] | 4.660 |
| dimethylamino | CN(C)CC(O)CO | CN(C)CC([O])CO + [H] | 4.632 |
| acetoxy | CC(=O)OCC(O)CO | CC(=O)OCC([O])CO + [H] | 4.740 |
| chloro | OCC(O)CCl | [O]C(CO)CCl + [H] | 4.699 |
| ethynyl | C#CCC(O)CO | C#CCC([O])CO + [H] | 4.695 |
| carboxy | O=C(O)CC(O)CO | [O]C(CO)CC(=O)O + [H] | 4.730 |
| methylsulfonyl | CS(=O)(=O)CC(O)CO | CS(=O)(=O)CC([O])CO + [H] | 4.666 |
| hydroxy | OCC(O)CO (glycerol) | [O]C(CO)CO + [H] | 4.666 |
| benzyl | OCC(O)CCc1ccccc1 | [O]C(CO)CCc1ccccc1 + [H] | 4.592 |
| acetamido | CC(=O)NCC(O)CO | CC(=O)NCC([O])CO + [H] | 4.717 |
| trifluoromethyl | OCC(O)CC(F)(F)F | [O]C(CO)CC(F)(F)F + [H] | 4.686 |
| tert-butyl | CC(C)(C)CC(O)CO | CC(C)(C)CC([O])CO + [H] | 4.612 |
| ethyl | CCCC(O)CO | CCCC([O])CO + [H] | 4.589 |
| nitro | O=[N+]([O-])CC(O)CO | [O]C(CO)C[N+](=O)[O-] + [H] | 4.782 |
| H | CC(O)CO | CC([O])CO + [H] | 4.604 |

| substituent | molecule | product | bond dissociation enthalpy (eV) |
| --- | --- | --- | --- |
| nitro | CS(=O)(=O)CC(N)C[N+](=O)[O-] | CS(=O)(=O)C[CH]C[N+](=O)[O-] + [NH2] | 3.650 |
| methoxycarbonyl | COC(=O)CC(N)CS(C)(=O)=O | COC(=O)C[CH]CS(C)(=O)=O + [NH2] | 3.665 |
| H | CC(N)CS(C)(=O)=O | C[CH]CS(C)(=O)=O + [NH2] | 3.693 |
| ethynyl | C#CCC(N)CS(C)(=O)=O | C#CC[CH]CS(C)(=O)=O + [NH2] | 3.758 |
| acetyl | CC(=O)CC(N)CS(C)(=O)=O | CC(=O)C[CH]CS(C)(=O)=O + [NH2] | 3.635 |
| methoxy | COCC(N)CS(C)(=O)=O | COC[CH]CS(C)(=O)=O + [NH2] | 3.740 |
| mercapto | CS(=O)(=O)CC(N)CS | CS(=O)(=O)C[CH]CS + [NH2] | 3.715 |
| hydroxymethyl | CS(=O)(=O)CC(N)CCO | CS(=O)(=O)C[CH]CCO + [NH2] | 3.606 |
| chloro | CS(=O)(=O)CC(N)CCl | CS(=O)(=O)C[CH]CCl + [NH2] | 3.693 |
| dimethylamino | CN(C)CC(N)CS(C)(=O)=O | CN(C)C[CH]CS(C)(=O)=O + [NH2] | 3.647 |
| cyano | CS(=O)(=O)CC(N)CC#N | CS(=O)(=O)C[CH]CC#N + [NH2] | 3.741 |
| ethyl | CCCC(N)CS(C)(=O)=O | CCC[CH]CS(C)(=O)=O + [NH2] | 3.692 |
| isopropyl | CC(C)CC(N)CS(C)(=O)=O | CC(C)C[CH]CS(C)(=O)=O + [NH2] | 3.659 |
| cyclopropyl | CS(=O)(=O)CC(N)CC1CC1 | CS(=O)(=O)C[CH]CC1CC1 + [NH2] | 3.685 |
| vinyl | C=CCC(N)CS(C)(=O)=O | C=CC[CH]CS(C)(=O)=O + [NH2] | 3.734 |
| methylsulfonyl | CS(=O)(=O)CC(N)CS(C)(=O)=O | CS(=O)(=O)C[CH]CS(C)(=O)=O + [NH2] | 3.662 |
| tert-butyl | CC(C)(C)CC(N)CS(C)(=O)=O | CC(C)(C)C[CH]CS(C)(=O)=O + [NH2] | 3.616 |
| acetoxy | CC(=O)OCC(N)CS(C)(=O)=O | CC(=O)OC[CH]CS(C)(=O)=O + [NH2] | 3.711 |
| amino | CS(=O)(=O)CC(N)CN | CS(=O)(=O)C[CH]CN + [NH2] | 3.727 |
| bromo | CS(=O)(=O)CC(N)CBr | CS(=O)(=O)C[CH]CBr + [NH2] | 3.628 |
| methylthio | CSCC(N)CS(C)(=O)=O | CSC[CH]CS(C)(=O)=O + [NH2] | 3.697 |
| carboxy | CS(=O)(=O)CC(N)CC(=O)O | CS(=O)(=O)C[CH]CC(=O)O + [NH2] | 3.704 |
| hydroxy | CS(=O)(=O)CC(N)CO | CS(=O)(=O)C[CH]CO + [NH2] | 3.667 |
| benzyl | CS(=O)(=O)CC(N)CCc1ccccc1 | CS(=O)(=O)C[CH]CCc1ccccc1 + [NH2] | 3.615 |
| carbamoyl | CS(=O)(=O)CC(N)CC(N)=O | CS(=O)(=O)C[CH]CC(N)=O + [NH2] | 3.691 |
| methyl | CCC(N)CS(C)(=O)=O | CC[CH]CS(C)(=O)=O + [NH2] | 3.692 |
| trifluoromethyl | CS(=O)(=O)CC(N)CC(F)(F)F | CS(=O)(=O)C[CH]CC(F)(F)F + [NH2] | 3.650 |
| acetamido | CC(=O)NCC(N)CS(C)(=O)=O | CC(=O)NC[CH]CS(C)(=O)=O + [NH2] | 3.715 |
| phenyl | CS(=O)(=O)CC(N)Cc1ccccc1 | CS(=O)(=O)C[CH]Cc1ccccc1 + [NH2] | 3.691 |
| fluoro | CS(=O)(=O)CC(N)CF | CS(=O)(=O)C[CH]CF + [NH2] | 3.719 |
| formyl | CS(=O)(=O)CC(N)CC=O | CS(=O)(=O)C[CH]CC=O + [NH2] | 3.731 |
| aminomethyl | CS(=O)(=O)CC(N)CCN | CS(=O)(=O)C[CH]CCN + [NH2] | 3.573 |

**Hydrogenation of the C=O bond with [H][H]**

| substituent | molecule | product | reaction enthalpy (eV) |
| --- | --- | --- | --- |
| ethyl | CCCC(=O)CC1CC1 | CCCC(O)CC1CC1 | -0.628 |
| 4-methoxyphenyl | COc1ccc(CC(=O)CC2CC2)cc1 | COc1ccc(CC(O)CC2CC2)cc1 | -0.665 |
| bromo | O=C(CBr)CC1CC1 | OC(CBr)CC1CC1 | -0.786 |
| ethynyl | C#CCC(=O)CC1CC1 | C#CCC(O)CC1CC1 | -0.730 |
| methylthio | CSCC(=O)CC1CC1 | CSCC(O)CC1CC1 | -0.670 |
| cyclopropyl | O=C(CC1CC1)CC1CC1 | OC(CC1CC1)CC1CC1 | -0.665 |
| hydroxymethyl | O=C(CCO)CC1CC1 | OCCC(O)CC1CC1 | -0.597 |
| carboxy | O=C(O)CC(=O)CC1CC1 | O=C(O)CC(O)CC1CC1 | -0.780 |
| tert-butyl | CC(C)(C)CC(=O)CC1CC1 | CC(C)(C)CC(O)CC1CC1 | -0.592 |
| methoxycarbonyl | COC(=O)CC(=O)CC1CC1 | COC(=O)CC(O)CC1CC1 | -0.793 |
| methyl | CCC(=O)CC1CC1 | CCC(O)CC1CC1 | -0.628 |
| H | CC(=O)CC1CC1 ((2-oxopropyl)cyclopropane) | CC(O)CC1CC1 | -0.640 |
| dimethoxyphosphoryl | COP(=O)(CC(=O)CC1CC1)OC | COP(=O)(CC(O)CC1CC1)OC | -0.675 |
| methylsulfonyl | CS(=O)(=O)CC(=O)CC1CC1 | CS(=O)(=O)CC(O)CC1CC1 | -0.717 |
| propynyl | CC#CCC(=O)CC1CC1 | CC#CCC(O)CC1CC1 | -0.712 |
| chloro | O=C(CCl)CC1CC1 | OC(CCl)CC1CC1 | -0.803 |
| hydroxy | O=C(CO)CC1CC1 | OCC(O)CC1CC1 | -0.632 |
| acetoxy | CC(=O)OCC(=O)CC1CC1 | CC(=O)OCC(O)CC1CC1 | -0.724 |
| carbamoyl | NC(=O)CC(=O)CC1CC1 | NC(=O)CC(O)CC1CC1 | -0.700 |
| phenyl | O=C(Cc1ccccc1)CC1CC1 | OC(Cc1ccccc1)CC1CC1 | -0.669 |
| cyano | N#CCC(=O)CC1CC1 | N#CCC(O)CC1CC1 | -0.757 |
| vinyl | C=CCC(=O)CC1CC1 | C=CCC(O)CC1CC1 | -0.675 |
| fluoro | O=C(CF)CC1CC1 | OC(CF)CC1CC1 | -0.766 |
| isopropyl | CC(C)CC(=O)CC1CC1 | CC(C)CC(O)CC1CC1 | -0.619 |
| amino | NCC(=O)CC1CC1 | NCC(O)CC1CC1 | -0.718 |
| hydroperoxy | O=C(COO)CC1CC1 | OOCC(O)CC1CC1 | -0.678 |
| azido | [N-]=[N+]=NCC(=O)CC1CC1 | [N-]=[N+]=NCC(O)CC1CC1 | -0.739 |
| methoxy | COCC(=O)CC1CC1 | COCC(O)CC1CC1 | -0.774 |
| mercapto | O=C(CS)CC1CC1 | OC(CS)CC1CC1 | -0.686 |
| aminomethyl | NCCC(=O)CC1CC1 | NCCC(O)CC1CC1 | -0.665 |
| trifluoromethyl | O=C(CC1CC1)CC(F)(F)F | OC(CC1CC1)CC(F)(F)F | -0.771 |
| benzyl | O=C(CCc1ccccc1)CC1CC1 | OC(CCc1ccccc1)CC1CC1 | -0.574 |
| nitro | O=C(CC1CC1)C[N+](=O)[O-] | O=[N+]([O-])CC(O)CC1CC1 | -0.846 |
| acetamido | CC(=O)NCC(=O)CC1CC1 | CC(=O)NCC(O)CC1CC1 | -0.648 |
| dimethylamino | CN(C)CC(=O)CC1CC1 | CN(C)CC(O)CC1CC1 | -0.713 |